# Computed reaction thermochemistry (gas phase, 298.15 K, machine-learned potential, ±0.6 kcal/mol)

reaction                                                                                           ΔH (kcal/mol)  ΔG (kcal/mol)
C#CC1COC([N+](=O)[O-])C1 + hydrogen, [H][H] -> C=CC1COC([N+](=O)[O-])C1                            -41.7          -32.8
C#CC1COC([N+](=O)[O-])C1 + chlorine, ClCl -> C#CC1COC([N+](=O)[O-])C1Cl + hydrogen chloride, Cl    -25.9          -25.1
C#CC1COC([N+](=O)[O-])C1 + chlorine, ClCl -> C#CC1(Cl)COC([N+](=O)[O-])C1 + hydrogen chloride, Cl  -25.9          -24.9
C#CC1COC([N+](=O)[O-])C1 + 3 hydrogen, [H][H] -> C#CC1COC(N)C1 + 2 water, O                        -107.4         -104.0
C1CC1C1COC(C2CC2)C1 + chlorine, ClCl -> ClC1C(C2CC2)COC1C1CC1 + hydrogen chloride, Cl              -30.2          -29.3
C1CC1C1COC(C2CC2)C1 + hydrogen, [H][H] -> CC(C)C1CC(C2CC2)CO1                                      -37.9          -30.2
C1CC1C1COC(C2CC2)C1 + hydrogen, [H][H] -> CCCC1COC(C2CC2)C1                                        -36.0          -28.1
C1CC1C1COC(C2CC2)C1 + chlorine, ClCl -> ClC1(C2COC(C3CC3)C2)CC1 + hydrogen chloride, Cl            -29.8          -28.8
C=CC1CC(C(C)=O)CO1 + methane, C -> C=CC1CC(C)CO1 + acetaldehyde, CC=O                              8.3            6.4
C=CC1CC(C(C)=O)CO1 + 1,3-butadiene, C=CC=C -> CC(=O)C1COC(C2CC=CCC2)C1                             -40.8          -25.8
C=CC1CC(C(C)=O)CO1 + water, O -> CC(=O)C1COC(CCO)C1                                                -11.4          0.2
C=CC1CC(C(C)=O)CO1 + hydrogen bromide, Br -> CC(=O)C1COC(C(C)Br)C1                                 -20.4          -9.2
C=CC1CC(C(F)(F)F)CO1 + water, O -> CC(O)C1CC(C(F)(F)F)CO1                                          -14.1          -2.9
C=CC1CC(C(F)(F)F)CO1 + hydrogen chloride, Cl -> CC(Cl)C1CC(C(F)(F)F)CO1                            -18.3          -7.3
C=CC1CC(C(F)(F)F)CO1 + chlorine, ClCl -> C=CC1(Cl)CC(C(F)(F)F)CO1 + hydrogen chloride, Cl          -34.7          -33.7
C=CC1CC(C(F)(F)F)CO1 + bromine, BrBr -> FC(F)(F)C1COC(C(Br)CBr)C1                                  -29.6          -17.5
C=CC1CC(C)CO1 + hydrogen chloride, Cl -> CC1COC(CCCl)C1                                            -16.2          -5.7
C=CC1CC(C)CO1 + hydrogen bromide, Br -> CC1COC(C(C)Br)C1                                           -21.0          -10.2
C=CC1CC(C)CO1 + hydrogen bromide, Br -> CC1COC(CCBr)C1                                             -18.4          -7.7
C=CC1CC(C)CO1 + methane, C -> ethylene, C=C + CC1COC(C)C1                                          4.1            3.0
C=CC1CC(C=O)CO1 + hydrogen, [H][H] -> C=CC1CC(CO)CO1                                               -18.0          -8.5
C=CC1CC(C=O)CO1 + hydroxylamine, NO -> C=CC1CC(C=NO)CO1 + water, O                                 -13.1          -11.9
C=CC1CC(C=O)CO1 + methane, C -> ethylene, C=C + CC1CC(C=O)CO1                                      3.6            2.7
C=CC1CC(C=O)CO1 + hydrogen bromide, Br -> CC(Br)C1CC(C=O)CO1                                       -21.0          -9.9
C=CC1CC(CN)CO1 + water, O -> NCC1COC(CCO)C1                                                        -11.4          -0.7
C=CC1CC(CN)CO1 + water, O -> CC(O)C1CC(CN)CO1                                                      -15.0          -4.0
C=CC1CC(CN)CO1 + methane, C -> ethylene, C=C + CC1CC(CN)CO1                                        3.5            2.2
C=CC1CC(CN)CO1 + hydrogen bromide, Br -> NCC1COC(CCBr)C1                                           -18.3          -7.9
C=CC1CC(CO)CO1 -> C=CC1CC(C=O)CO1 + hydrogen, [H][H]                                               18.0           8.5
C=CC1CC(CO)CO1 + hydrogen chloride, Cl -> OCC1COC(CCCl)C1                                          -15.6          -5.5
C=CC1CC(CO)CO1 + bromine, BrBr -> OCC1COC(C(Br)CBr)C1                                              -29.5          -18.7
C=CC1CC(CO)CO1 + hydrogen bromide, Br -> CC(Br)C1CC(CO)CO1                                         -19.8          -9.8